# Geometry and vibrations (calculated, gas phase, Å, at the energy minimum)

## NC(=O)[C@H]1C=CCC[C@@H]1C(N)=O, C8H12N2O2

24
NC(=O)[C@H]1C=CCC[C@@H]1C(N)=O C8H12N2O2
O -1.18 0.18 -2.20
C -0.43 -0.57 0.41
H 0.48 3.06 1.57
C 0.52 0.24 -0.48
H -0.68 -1.02 2.50
H 0.97 -0.67 2.03
C -0.07 -0.37 1.88
N -1.25 -2.46 -0.87
H 1.49 -0.27 -0.51
C -0.00 0.33 -1.91
C -0.34 -2.05 0.05
N 0.94 0.62 -2.84
H 1.90 0.71 -2.60
C -0.26 1.09 2.28
H -1.13 -3.39 -1.24
O 0.49 -2.79 0.55
C 0.34 2.02 1.28
H -1.44 -0.21 0.22
H -1.72 -1.77 -1.43
C 0.71 1.64 0.05
H 0.65 0.74 -3.79
H 0.19 1.27 3.26
H 1.15 2.36 -0.62
H -1.33 1.32 2.39

Harmonic vibrations (cm^-1): 46, 56, 85, 136, 175, 200, 219, 244, 298, 314, 383, 418, 484, 492, 524, 578, 605, 617, 641, 679, 729, 744, 773, 842, 890, 909, 971, 985, 1007, 1026, 1057, 1087, 1112, 1119, 1136, 1194, 1225, 1240, 1265, 1285, 1303, 1350, 1370, 1378, 1413, 1425, 1434, 1484, 1501, 1630, 1633, 1702, 1748, 1762, 3007, 3021, 3055, 3066, 3071, 3107, 3152, 3174, 3560, 3609, 3701, 3749
Zero-point energy: 528 kJ/mol
Entropy at 298.15 K (vibrations below 60 cm^-1 counted as 60): 446.5 J/(mol K)
Rotational constants (GHz): 1.060, 0.979, 0.603

## NC(=O)[C@H]1C=CCC[C@H]1C1CC1, C10H15NO

27
NC(=O)[C@H]1C=CCC[C@H]1C1CC1 C10H15NO
C 2.18 -0.80 -0.62
O -2.86 0.69 -0.85
H -1.32 0.99 2.67
C -0.56 0.19 -1.29
H 0.74 -2.15 -1.48
H 0.34 -0.80 3.28
H -2.11 2.95 -0.16
N -1.39 2.39 -0.58
H 2.55 -0.54 0.37
C 1.92 0.45 -1.40
C 0.92 -1.66 -0.52
H 2.98 -1.37 -1.10
C -1.71 1.10 -0.89
H 0.67 0.59 1.24
H 1.07 -2.45 0.22
C -0.32 -0.98 2.43
H 2.78 1.01 -1.75
C -1.31 0.09 2.07
H -0.62 -2.01 2.30
H -0.43 2.65 -0.43
C 0.70 0.89 -1.71
C -0.12 -0.15 1.19
H -2.27 -0.21 1.69
H -1.18 -1.47 -0.08
C -0.30 -0.82 -0.15
H -0.95 -0.37 -2.14
H 0.59 1.78 -2.32

Harmonic vibrations (cm^-1): 72, 79, 93, 139, 166, 205, 266, 287, 324, 342, 393, 403, 449, 548, 557, 576, 617, 677, 741, 772, 779, 821, 836, 876, 898, 923, 946, 965, 993, 998, 1013, 1037, 1053, 1080, 1092, 1102, 1116, 1142, 1148, 1191, 1203, 1227, 1246, 1251, 1295, 1301, 1322, 1336, 1371, 1377, 1383, 1432, 1444, 1476, 1484, 1496, 1519, 1623, 1696, 1759, 3023, 3032, 3034, 3050, 3067, 3086, 3138, 3145, 3146, 3150, 3168, 3225, 3240, 3594, 3730
Zero-point energy: 621 kJ/mol
Entropy at 298.15 K (vibrations below 60 cm^-1 counted as 60): 436.6 J/(mol K)
Rotational constants (GHz): 1.160, 0.956, 0.652